# Conformers, computed (isolated molecules, atoms numbered as in the SMILES, hydrogens last, ±0.004 eV)

## NC[C@@H]1[C@H](S)[C@H]1S(=O)(=O)Nc1c[nH]c(F)c1

conformer  shape                                                                                         ΔE (eV)
1          H17-N1-C2-C3 -61°; N1-C2-C3-C4 -74°; C3-C4-S5-H23 45°; C4-C6-S7-O8 167°; C6-S7-N10-C11 57°    0.000
2          H17-N1-C2-C3 70°; N1-C2-C3-C4 -84°; C3-C4-S5-H23 -125°; C4-C6-S7-O8 175°; C6-S7-N10-C11 -51°  0.050
3          H17-N1-C2-C3 -170°; N1-C2-C3-C4 63°; C3-C4-S5-H23 -33°; C4-C6-S7-O8 35°; C6-S7-N10-C11 63°    0.052
4          H17-N1-C2-C3 -57°; N1-C2-C3-C4 152°; C3-C4-S5-H23 -132°; C4-C6-S7-O8 41°; C6-S7-N10-C11 -50°  0.084
5          H17-N1-C2-C3 -56°; N1-C2-C3-C4 -81°; C3-C4-S5-H23 88°; C4-C6-S7-O8 39°; C6-S7-N10-C11 57°     0.106

## C[C@@H]1C[C@H]2CCNC[C@@H]21

conformer  shape                                     ΔE (eV)
1          C3 on C4 equatorial; C2 on C9 equatorial  0.000
2          differs in other angles                   0.162

## CC(C)(C)CN(C=O)Cc1ccc([N+](=O)[O-])cc1

conformer  shape                                                                                         ΔE (eV)
1          C1-C2-C5-N6 -58°; C2-C5-N6-C7 -96°; C5-N6-C7-O8 -173°; C5-N6-C9-C10 74°; N6-C9-C10-C11 -113°  0.000
2          C1-C2-C5-N6 -177°; C2-C5-N6-C7 -96°; C5-N6-C7-O8 -173°; C5-N6-C9-C10 72°; N6-C9-C10-C11 62°   0.001
3          C1-C2-C5-N6 58°; C2-C5-N6-C7 97°; C5-N6-C7-O8 173°; C5-N6-C9-C10 -77°; N6-C9-C10-C11 106°     0.001

## CC(C)c1ccc(OC(=O)[C@@]23CCCC[C@@H]2S[C@@H](C)CC3)nc1

conformer  shape                                                                                                                                                                                                                   ΔE (eV)
1          C1-C2-C4-C5 -60°; C6-C7-O8-C9 85°; C7-O8-C9-O10 2°; O8-C9-C11-C12 -76°; C9 on C11 equatorial; C21 on C11 axial; S17 on C16 equatorial; C9 on C11 axial; C12 on C11 equatorial; C15 on C16 axial; C19 on C18 equatorial  0.000
2          C1-C2-C4-C5 -67°; C6-C7-O8-C9 -91°; C7-O8-C9-O10 3°; O8-C9-C11-C12 93°; C9 on C11 equatorial; C21 on C11 axial; S17 on C16 equatorial; C9 on C11 axial; C12 on C11 equatorial; C15 on C16 axial; C19 on C18 equatorial  0.056
3          C1-C2-C4-C5 98°; C6-C7-O8-C9 -101°; C7-O8-C9-O10 7°; O8-C9-C11-C12 92°; C9 on C11 equatorial; C21 on C11 axial; S17 on C16 equatorial; C9 on C11 axial; C12 on C11 equatorial; C15 on C16 axial; C19 on C18 equatorial  0.086
4          C1-C2-C4-C5 60°; C6-C7-O8-C9 95°; C7-O8-C9-O10 -8°; O8-C9-C11-C12 39°                                                                                                                                                   0.189
5          C1-C2-C4-C5 63°; C6-C7-O8-C9 -94°; C7-O8-C9-O10 6°; O8-C9-C11-C12 -167°                                                                                                                                                 0.207

## CC(C)c1ccc(OC(=O)[C@@]23CCCC[C@@H]2S[C@H](C)CC3)nc1

conformer  shape                                                                     ΔE (eV)
1          C1-C2-C4-C5 -64°; C6-C7-O8-C9 84°; C7-O8-C9-O10 -5°; O8-C9-C11-C12 39°    0.000
2          C1-C2-C4-C5 89°; C6-C7-O8-C9 -106°; C7-O8-C9-O10 10°; O8-C9-C11-C12 41°   0.033
3          C1-C2-C4-C5 159°; C6-C7-O8-C9 -90°; C7-O8-C9-O10 4°; O8-C9-C11-C12 41°    0.035
4          C1-C2-C4-C5 79°; C6-C7-O8-C9 -60°; C7-O8-C9-O10 0°; O8-C9-C11-C12 -166°   0.049
5          C1-C2-C4-C5 159°; C6-C7-O8-C9 -58°; C7-O8-C9-O10 4°; O8-C9-C11-C12 -164°  0.051

## CC(C)c1ccc(OC(=O)[C@@]23CCCC[C@H]2S[C@H](C)CC3)nc1

conformer  shape                                                                                                                                                                                                                      ΔE (eV)
1          C1-C2-C4-C5 -64°; C6-C7-O8-C9 70°; C7-O8-C9-O10 -4°; O8-C9-C11-C12 82°; C9 on C11 axial; C21 on C11 equatorial; S17 on C16 equatorial; C9 on C11 axial; C12 on C11 equatorial; C15 on C16 equatorial; C19 on C18 axial     0.000
2          C1-C2-C4-C5 -61°; C6-C7-O8-C9 99°; C7-O8-C9-O10 -7°; O8-C9-C11-C12 80°; C9 on C11 axial; C21 on C11 equatorial; S17 on C16 equatorial; C9 on C11 axial; C12 on C11 equatorial; C15 on C16 equatorial; C19 on C18 axial     0.001
3          C1-C2-C4-C5 118°; C6-C7-O8-C9 -96°; C7-O8-C9-O10 6°; O8-C9-C11-C12 83°; C9 on C11 axial; C21 on C11 equatorial; S17 on C16 equatorial; C9 on C11 axial; C12 on C11 equatorial; C15 on C16 equatorial; C19 on C18 axial     0.007
4          C1-C2-C4-C5 78°; C6-C7-O8-C9 -114°; C7-O8-C9-O10 12°; O8-C9-C11-C12 -100°; C9 on C11 axial; C21 on C11 equatorial; S17 on C16 equatorial; C9 on C11 axial; C12 on C11 equatorial; C15 on C16 equatorial; C19 on C18 axial  0.087
5          C1-C2-C4-C5 59°; C6-C7-O8-C9 69°; C7-O8-C9-O10 -3°; O8-C9-C11-C12 87°                                                                                                                                                      0.177